Bond lengths and angles (calculated, isolated molecules, atoms numbered as in the SMILES, hydrogens last)

C=C[C@H](C[C@@H](C=C)[S@](C)=O)[C@H]1CO1

bond	length (Å)
C1=C2	1.331
C2-C3	1.500
C3-C4	1.533
C4-C5	1.526
C5-C6	1.492
C6=C7	1.333
C5-S8	1.834
S8-C9	1.794
S8=O10	1.484
C3-C11	1.508
C11-C12	1.460
C12-O13	1.432
O13-C11	1.425

angle	value (degrees)
C1-C2-C3	124.3
C2-C3-C4	111.4
C2-C3-C11	110.4
C4-C3-C11	108.9
C3-C4-C5	112.4
C4-C5-C6	112.7
C4-C5-S8	106.5
C6-C5-S8	110.0
C5-C6-C7	124.1
C5-S8-C9	96.8
C5-S8-O10	106.4
C9-S8-O10	106.3
C3-C11-C12	121.1
C3-C11-O13	116.4

C=C[C@H](C[C@@H](C=C)[S@](C)=O)[C@@H]1CO1

bond	length (Å)
C1=C2	1.332
C2-C3	1.500
C3-C4	1.533
C4-C5	1.526
C5-C6	1.492
C6=C7	1.333
C5-S8	1.835
S8-C9	1.794
S8=O10	1.484
C3-C11	1.507
C11-C12	1.458
C12-O13	1.434
O13-C11	1.428

angle	value (degrees)
C1-C2-C3	124.3
C2-C3-C4	111.6
C2-C3-C11	110.3
C4-C3-C11	108.9
C3-C4-C5	112.4
C4-C5-C6	112.6
C4-C5-S8	106.6
C6-C5-S8	110.2
C5-C6-C7	124.1
C5-S8-C9	96.8
C5-S8-O10	106.3
C9-S8-O10	106.2
C3-C11-C12	121.6
C3-C11-O13	115.5

C=C[C@H](C[C@@H](C=C)[S@@](C)=O)[C@H]1CO1

bond	length (Å)
C1=C2	1.332
C2-C3	1.500
C3-C4	1.532
C4-C5	1.516
C5-C6	1.496
C6=C7	1.334
C5-S8	1.841
S8-C9	1.796
S8=O10	1.485
C3-C11	1.513
C11-C12	1.462
C12-O13	1.434
O13-C11	1.429

angle	value (degrees)
C1-C2-C3	124.3
C2-C3-C4	111.1
C2-C3-C11	109.5
C4-C3-C11	112.2
C3-C4-C5	111.8
C4-C5-C6	116.9
C4-C5-S8	111.3
C6-C5-S8	109.3
C5-C6-C7	125.6
C5-S8-C9	98.5
C5-S8-O10	106.1
C9-S8-O10	106.2
C3-C11-C12	123.6
C3-C11-O13	117.0